**Calculated bonds broken and formed (gas phase, 298.15 K, bond dissociation enthalpies in kcal/mol, ±0.5 kcal/mol)**

CS(=O)(=O)C1C(=O)OCC1CF + C → CS(C)(=O)=O + O=C1CC(CF)CO1: ΔH 2.8 kcal/mol
  broken: S-C in CS(=O)(=O)C1C(=O)OCC1CF 66.7, C-H in C 104.7
  formed: S-C in CS(C)(=O)=O 72.3, C-H in O=C1CC(CF)CO1 96.3

CS(=O)C1C(=O)OCC1Br + F → CS(=O)C1C(=O)OCC1F + Br: ΔH 5.4 kcal/mol
  broken: C-Br in CS(=O)C1C(=O)OCC1Br 66.4, F-H in F 136.3
  formed: C-F in CS(=O)C1C(=O)OCC1F 110.1, Br-H in Br 87.2